Vibrations, computed (isolated molecules, harmonic)

CS(=O)(=O)CN(C=O)Cc1ccc(C#N)cc1, C11H12N2O3S:

Vibrational wavenumbers, cm⁻¹: 17, 29, 36, 49, 82, 124, 126, 162, 189, 216, 236, 240, 288, 308, 338, 356, 388, 408, 410, 441, 463, 498, 535, 547, 563, 652, 680, 703, 717, 762, 796, 838, 859, 868, 904, 938, 970, 975, 987, 997, 1002, 1028, 1041, 1129, 1160, 1186, 1199, 1217, 1229, 1244, 1307, 1317, 1328, 1342, 1358, 1376, 1397, 1426, 1434, 1444, 1452, 1457, 1459, 1502, 1549, 1616, 1662, 1746, 2283, 3006, 3064, 3067, 3070, 3118, 3148, 3173, 3178, 3186, 3186, 3211, 3212
Zero-point energy: 139.0 kcal/mol
Entropy at 298.15 K (vibrations below 60 cm^-1 counted as 60): 543.1 J/(mol K)
Rotational constants (GHz): 0.828, 0.223, 0.195

C[S@](=O)CN(C=O)CCCO, C6H13NO3S:

Vibrational wavenumbers, cm⁻¹: 49, 75, 128, 139, 157, 186, 210, 231, 269, 282, 316, 345, 364, 369, 406, 487, 515, 639, 660, 693, 714, 818, 888, 896, 928, 951, 973, 1005, 1027, 1043, 1083, 1112, 1134, 1200, 1201, 1288, 1301, 1318, 1324, 1349, 1399, 1406, 1416, 1427, 1432, 1442, 1457, 1473, 1480, 1496, 1502, 1524, 1741, 3005, 3016, 3022, 3038, 3047, 3052, 3058, 3079, 3098, 3120, 3161, 3169, 3602
Zero-point energy: 125.4 kcal/mol
Entropy at 298.15 K (vibrations below 60 cm^-1 counted as 60): 452.3 J/(mol K)
Rotational constants (GHz): 1.082, 0.919, 0.682